Calculated acidities (gas phase, 298.15 K, ±0.5 kcal/mol):

Cc1ccc(C(=O)Cc2ccc(F)cc2)cc1:

ion formed: atom | deprotonation enthalpy (kcal/mol)
Cc1ccc(C(=O)[CH-]c2ccc(F)cc2)cc1: C | 344.0

NC(=O)c1cncs1:

[NH-]C(=O)c1cncs1: N | 347.3

CC(C)(C)c1ccc(OO)cc1:

CC(C)(C)c1ccc(O[O-])cc1: O | 354.2

O=[N+]([O-])c1cnccc1CO:

O=[N+]([O-])c1cnccc1C[O-]: O | 359.9

CC(=O)NCC=NCC(=O)O:

CC(=O)NCC=NCC(=O)[O-]: O | 329.3
CC(=O)[N-]CC=NCC(=O)O: N | 344.4
CC(=O)NCC=N[CH-]C(=O)O: C | 345.9
[CH2-]C(=O)NCC=NCC(=O)O: C | 361.0

CC(=O)NCSCN(C)C:

CC(=O)[N-]CSCN(C)C: N | 353.7
[CH2-]C(=O)NCSCN(C)C: C | 369.2